Electron affinities of radicals, computed (gas phase, 298.15 K, ±0.5 kcal/mol):

radical               anion                electron affinity (kcal/mol)
COC1=CC(C(C)C)=N[N]1  COc1cc(C(C)C)n[n-]1  57.0